Calculated enthalpies of isomers (isolated molecules, 298.15 K):

**C8H12N2O (±2 kJ/mol)**

isomer,enthalpy above the lowest of these (kJ/mol)
C=CCCNC(=O)CCC#N,0
CN(C)c1ccc(CO)cn1,14
CC(C)(C)c1ccc(O)nn1,18
C=C[C@@H](CC#N)OC/C=C\N,135

**C13H16N2O2S (±1.2 kJ/mol)**

isomer,enthalpy above the lowest of these (kJ/mol)
O=C(c1cnccn1)[C@@H]1CC[C@H]2CSCC[C@@H]2O1,0
O=C(c1cnccn1)[C@@H]1CC[C@@H]2CSCC[C@H]2O1,3
O=C(c1cnccn1)[C@@H]1CC[C@H]2CSCC[C@H]2O1,13
O=C(c1cnccn1)[C@@H]1CC[C@@H]2CSCC[C@@H]2O1,26

**C5H5N3O2 (±0.8 kJ/mol)**

isomer,enthalpy above the lowest of these (kJ/mol)
N#CC/N=C/C=C/[N+](=O)[O-],0
N#CC/N=C/C=C\[N+](=O)[O-],6
N#CC/N=C\C=C\[N+](=O)[O-],14
N#CC/N=C\C=C/[N+](=O)[O-],27

**C8H18OSi (±0.8 kJ/mol)**

isomer,enthalpy above the lowest of these (kJ/mol)
C[Si](C)(C)[C@@H]1CC[C@H](O)C1,0
C[Si](C)(C)[C@@H]1CC[C@@H](O)C1,1

**C13H15F3N2O3S (±1.3 kJ/mol)**

isomer,enthalpy above the lowest of these (kJ/mol)
O=S(=O)(Nc1ccc(C(F)(F)F)cc1)[C@@H]1CN[C@@H]2CCO[C@H]12,0
O=S(=O)(Nc1ccc(C(F)(F)F)cc1)[C@@H]1CN[C@H]2CCO[C@H]21,2
O=S(=O)(Nc1ccc(C(F)(F)F)cc1)[C@@H]1CN[C@H]2CCO[C@@H]21,56
O=S(=O)(Nc1ccc(C(F)(F)F)cc1)[C@@H]1CN[C@@H]2CCO[C@@H]12,60

**C15H25F2N3SSi (±1.3 kJ/mol)**

isomer,enthalpy above the lowest of these (kJ/mol)
C[Si](C)(C)[C@@H](CCN1C[C@@H]2CS[C@@H]2[C@@H]1C(F)F)c1ncc[nH]1,0
C[Si](C)(C)[C@@H](CCN1C[C@@H]2CS[C@@H]2[C@H]1C(F)F)c1ncc[nH]1,4